Reaction enthalpies from bond strengths (calculated, gas phase, 298.15 K, bond dissociation enthalpies in kJ/mol, from a machine-learned potential, ±2 kJ/mol):

CCc1ccc2cc(S)oc2c1 + Br → CCc1ccc2cc(Br)oc2c1 + S
Broken: C-S in CCc1ccc2cc(S)oc2c1 396, Br-H in Br 365
Formed: C-Br in CCc1ccc2cc(Br)oc2c1 360, S-H in S 380
ΔH = 761 - 740 = 21 kJ/mol